Tautomeric equilibria, calculated (isolated molecules, 298.15 K, machine-learned potential, ±1.5 kJ/mol)

tautomer A	tautomer B	ΔH (A to B) (kJ/mol)	ΔG (A to B) (kJ/mol)
FC(F)c1nnc[nH]1	FC(F)c1nc[nH]n1	-16.6	-16.0
FC(F)c1ncn[nH]1	FC(F)c1nc[nH]n1	3.0	3.3
N#Cc1ccc2ccc(=N)[nH]c2c1	N#Cc1ccc2ccc(N)nc2c1	-41.1	-40.9